## Computed geometry (isolated molecules, Å, at the energy minimum)

### Nc1ccc(F)c(S[C@@]23CCCN[C@@H]2C[C@@H]2CCNCC[C@@H]23)c1, C18H26FN3S

Rotational constants (GHz): 0.503, 0.157, 0.135

49
Nc1ccc(F)c(S[C@@]23CCCN[C@@H]2C[C@@H]2CCNCC[C@@H]23)c1 C18H26FN3S
N 0.6181 -2.7170 5.0748
C 1.2998 -2.4138 3.8888
C 2.1391 -3.3580 3.2928
C 2.7663 -3.0825 2.0859
C 2.5460 -1.8652 1.4668
F 3.1559 -1.6305 0.2922
C 1.7016 -0.9094 2.0211
S 1.4470 0.6489 1.2355
C 0.0058 0.4491 0.1102
C -0.1143 -0.9405 -0.5313
C -0.7989 -1.9893 0.3492
C -2.0959 -1.4682 0.9443
N -1.8312 -0.2158 1.6456
C -1.3209 0.8380 0.7819
C -2.1878 1.2783 -0.4043
C -1.2354 2.0378 -1.3418
C -1.6255 1.8721 -2.8076
C -0.9053 2.8076 -3.7722
N 0.4234 2.3388 -4.1357
C 1.4000 2.3585 -3.0529
C 1.1705 1.2288 -2.0530
C 0.1996 1.5794 -0.9336
C 1.0935 -1.1970 3.2438
H 0.3285 -1.9028 5.5915
H 1.1099 -3.3608 5.6725
H 2.2995 -4.3138 3.7738
H 3.4206 -3.8030 1.6175
H 0.8692 -1.2890 -0.8459
H -0.7063 -0.8234 -1.4449
H -1.0050 -2.8750 -0.2548
H -0.1444 -2.2974 1.1610
H -2.4843 -2.1828 1.6696
H -2.8514 -1.3655 0.1530
H -2.6670 0.1058 2.1150
H -1.1258 1.7087 1.4130
H -2.5934 0.4082 -0.9234
H -3.0340 1.8885 -0.0862
H -1.3113 3.1055 -1.1192
H -2.6972 2.0794 -2.8778
H -1.4819 0.8395 -3.1361
H -0.8842 3.8155 -3.3251
H -1.4812 2.8759 -4.6955
H 0.7686 2.9048 -4.8984
H 1.4133 3.3235 -2.5205
H 2.3808 2.2307 -3.5105
H 0.8376 0.3565 -2.6160
H 2.1209 0.9649 -1.5838
H 0.6490 2.4192 -0.3905
H 0.4179 -0.4630 3.6613

### Nc1ccc(F)c(S[C@@]23CCCN[C@@H]2C[C@H]2CCNCC[C@H]23)c1, C18H26FN3S

Rotational constants (GHz): 0.422, 0.158, 0.151

49
Nc1ccc(F)c(S[C@@]23CCCN[C@@H]2C[C@H]2CCNCC[C@H]23)c1 C18H26FN3S
N 0.2757 -0.1136 -5.7468
C 0.9638 -0.3868 -4.5585
C 1.9247 -1.3981 -4.5081
C 2.5708 -1.6960 -3.3169
C 2.2485 -0.9929 -2.1704
F 2.9038 -1.2946 -1.0371
C 1.2776 0.0043 -2.1724
S 0.8968 0.9474 -0.7268
C -0.4627 -0.0267 0.0656
C -1.6756 -0.0624 -0.8626
C -2.7452 -1.0525 -0.4053
C -2.1089 -2.4003 -0.1189
N -1.1035 -2.2177 0.9189
C 0.0393 -1.4269 0.4566
C 0.9634 -1.1577 1.6324
C 0.2969 -0.0161 2.4266
C 1.3313 0.9153 3.0509
C 0.7754 1.8602 4.1186
N 0.0256 3.0239 3.6717
C -1.1228 2.7540 2.8207
C -0.8203 2.1502 1.4430
C -0.7253 0.6291 1.4453
C 0.6546 0.3023 -3.3871
H 0.7939 -0.3441 -6.5785
H -0.0847 0.8247 -5.8007
H 2.1715 -1.9506 -5.4049
H 3.3263 -2.4663 -3.2677
H -1.3399 -0.3680 -1.8563
H -2.0867 0.9441 -0.9632
H -3.5042 -1.1483 -1.1834
H -3.2431 -0.7011 0.4996
H -2.8535 -3.1112 0.2379
H -1.6774 -2.8024 -1.0499
H -0.7624 -3.1137 1.2418
H 0.5451 -1.9128 -0.3873
H 1.9387 -0.8421 1.2644
H 1.1074 -2.0514 2.2421
H -0.2741 -0.4541 3.2481
H 1.8540 1.4835 2.2755
H 2.0880 0.2852 3.5296
H 0.1279 1.2864 4.7893
H 1.5998 2.2345 4.7275
H 0.6502 3.6574 3.1883
H -1.8036 2.0987 3.3726
H -1.6443 3.7023 2.6833
H -1.6140 2.4404 0.7483
H 0.0954 2.6117 1.0657
H -1.7097 0.2599 1.7408
H -0.0845 1.0928 -3.4025

### Nc1ccc(F)c(S[C@@]23CCCN[C@H]2C[C@@H]2CCNCC[C@@H]23)c1, C18H26FN3S

Rotational constants (GHz): 0.309, 0.224, 0.162

49
Nc1ccc(F)c(S[C@@]23CCCN[C@H]2C[C@@H]2CCNCC[C@@H]23)c1 C18H26FN3S
N -5.1774 1.4189 -0.1189
C -4.0034 1.2237 -0.8563
C -3.5950 2.1607 -1.8069
C -2.4037 1.9878 -2.4972
C -1.6147 0.8837 -2.2311
F -0.4665 0.7475 -2.9200
C -1.9764 -0.0665 -1.2798
S -1.0076 -1.5143 -0.9757
C 0.0425 -0.9442 0.4511
C -0.7933 -0.8724 1.7244
C -1.3225 -2.2614 2.0941
C -0.2058 -3.3004 2.1328
N 0.5208 -3.3120 0.8624
C 1.1191 -2.0137 0.6345
C 2.0126 -1.8674 -0.5812
C 2.0252 -0.3419 -0.8628
C 3.4038 0.2564 -0.5957
C 3.5333 1.7262 -1.0116
N 2.3956 2.5826 -0.7184
C 1.8983 2.5218 0.6453
C 1.3740 1.1558 1.1584
C 0.8723 0.2784 0.0111
C -3.1881 0.1203 -0.6093
H -5.8680 1.9768 -0.5936
H -5.5855 0.5666 0.2282
H -4.2117 3.0260 -2.0098
H -2.0803 2.7000 -3.2423
H -1.6097 -0.1539 1.6279
H -0.1473 -0.5177 2.5324
H -2.0664 -2.5760 1.3628
H -1.8067 -2.2216 3.0712
H 0.4666 -3.0687 2.9744
H -0.6247 -4.2913 2.3046
H 1.2337 -4.0299 0.8752
H 1.6911 -1.6852 1.5229
H 1.5869 -2.4202 -1.4175
H 3.0170 -2.2504 -0.3948
H 1.7769 -0.1756 -1.9124
H 4.1484 -0.3204 -1.1506
H 3.6594 0.1355 0.4596
H 4.4194 2.1580 -0.5393
H 3.6941 1.7788 -2.0896
H 1.6454 2.3763 -1.3639
H 1.0842 3.2449 0.7082
H 2.6885 2.8823 1.3080
H 2.1373 0.6376 1.7407
H 0.5520 1.3625 1.8450
H 0.2497 0.9213 -0.6099
H -3.4934 -0.6253 0.1137